Enthalpies of homolysis of OCC(O)CC(F)F (computed, gas phase, 298.15 K, ±0.5 kcal/mol)

bond	radicals formed	enthalpy of homolysis (kcal/mol)
C-F	OCC(O)C[CH]F + fluorine atom, [F]	121.7
O-H	[O]C(CO)CC(F)F + hydrogen atom, [H]	108.4
O-H	[O]CC(O)CC(F)F + hydrogen atom, [H]	105.8
C-H	OCC(O)[CH]C(F)F + hydrogen atom, [H]	102.7
C-H	OCC(O)C[C](F)F + hydrogen atom, [H]	102.1
C-O	OC[CH]CC(F)F + hydroxyl radical, [OH]	97.9
C-C	[CH2]C(O)CO + F[CH]F	96.5
C-O	hydroxyl radical, [OH] + [CH2]C(O)CC(F)F	96.2
C-H	O[CH]C(O)CC(F)F + hydrogen atom, [H]	95.4
C-H	OC[C](O)CC(F)F + hydrogen atom, [H]	94.2
C-C	O[CH]CO + [CH2]C(F)F	89.0
C-C	[CH2]O + O[CH]CC(F)F	84.8